**Conformers, computed (gas phase, atoms numbered as in the SMILES, hydrogens last, machine-learned potential, ±0.4 kJ/mol)**

OCC(CO)C(F)F:

{"conformer": "1", "shape": "H9-O1-C2-C3 73°; O1-C2-C3-C4 51°; C2-C3-C4-O5 -71°; C3-C4-O5-H15 57°; C2-C3-C6-F7 -76°; hydrogen bond O5-H···O1 2.06 Å", "delta_e_kj_per_mol": 0.0}
{"conformer": "2", "shape": "H9-O1-C2-C3 74°; O1-C2-C3-C4 -47°; C2-C3-C4-O5 -38°; C3-C4-O5-H15 -67°; C2-C3-C6-F7 72°", "delta_e_kj_per_mol": 0.2}
{"conformer": "3", "shape": "H9-O1-C2-C3 174°; O1-C2-C3-C4 172°; C2-C3-C4-O5 49°; C3-C4-O5-H15 64°; C2-C3-C6-F7 -70°", "delta_e_kj_per_mol": 0.8}
{"conformer": "4", "shape": "H9-O1-C2-C3 -77°; O1-C2-C3-C4 -60°; C2-C3-C4-O5 71°; C3-C4-O5-H15 -52°; C2-C3-C6-F7 -59°; hydrogen bond O5-H···O1 2.03 Å", "delta_e_kj_per_mol": 3.3}
{"conformer": "5", "shape": "H9-O1-C2-C3 177°; O1-C2-C3-C4 -177°; C2-C3-C4-O5 64°; C3-C4-O5-H15 177°; C2-C3-C6-F7 67°", "delta_e_kj_per_mol": 4.1}

16
OCC(CO)C(F)F conformer 1, 0.0 kJ/mol
O 1.002 0.462 1.631
C -0.299 0.758 1.133
C -0.616 0.054 -0.184
C -0.354 -1.448 -0.129
O 1.016 -1.781 -0.096
C 0.078 0.705 -1.362
F -0.568 1.857 -1.696
F 1.357 1.074 -1.053
H 1.631 0.924 1.072
H -0.992 0.404 1.893
H -0.435 1.837 1.028
H -1.686 0.189 -0.371
H -0.761 -1.923 -1.021
H -0.885 -1.863 0.735
H 1.385 -1.323 0.666
H 0.126 0.073 -2.247

16
OCC(CO)C(F)F conformer 2, 0.2 kJ/mol
O 1.252 -1.887 -0.421
C 1.129 -0.743 0.395
C -0.315 -0.241 0.465
C -0.952 -0.164 -0.923
O -0.046 0.291 -1.919
C -0.359 1.089 1.173
F 0.160 2.071 0.367
F -1.640 1.452 1.437
H 1.164 -1.583 -1.329
H 1.467 -1.029 1.390
H 1.779 0.059 0.038
H -0.906 -0.932 1.070
H -1.849 0.458 -0.893
H -1.246 -1.163 -1.230
H 0.166 1.208 -1.729
H 0.197 1.114 2.109

16
OCC(CO)C(F)F conformer 3, 0.8 kJ/mol
O 0.124 1.452 1.833
C 0.760 0.534 0.951
C -0.106 0.424 -0.289
C 0.579 -0.393 -1.382
O 1.105 -1.625 -0.923
C -1.474 -0.112 0.061
F -1.393 -1.432 0.429
F -2.286 -0.071 -1.029
H 0.604 1.460 2.662
H 0.875 -0.445 1.417
H 1.752 0.890 0.661
H -0.275 1.433 -0.673
H 1.432 0.170 -1.755
H -0.112 -0.543 -2.215
H 0.371 -2.164 -0.623
H -1.957 0.425 0.873

16
OCC(CO)C(F)F conformer 4, 3.3 kJ/mol
O 2.031 -0.781 -0.210
C 1.041 0.096 -0.746
C -0.105 0.323 0.237
C -0.812 -0.980 0.605
O -0.019 -1.809 1.427
C -1.098 1.313 -0.320
F -0.496 2.508 -0.570
F -1.600 0.870 -1.506
H 2.561 -0.288 0.419
H 1.488 1.044 -1.044
H 0.664 -0.397 -1.639
H 0.287 0.766 1.157
H -1.111 -1.498 -0.312
H -1.718 -0.765 1.173
H 0.830 -1.901 0.982
H -1.940 1.498 0.347

OCC(CO)[C@@H]1CO1:

{"conformer": "1", "shape": "H9-O1-C2-C3 -177°; O1-C2-C3-C4 -58°; C2-C3-C4-O5 73°; C3-C4-O5-H15 -51°; C2-C3-C6-C7 141°; hydrogen bond O5-H···O1 2.00 Å", "delta_e_kj_per_mol": 0.0}
{"conformer": "2", "shape": "H9-O1-C2-C3 -48°; O1-C2-C3-C4 67°; C2-C3-C4-O5 -61°; C3-C4-O5-H15 -83°; C2-C3-C6-C7 -105°; hydrogen bond O1-H···O5 2.02 Å", "delta_e_kj_per_mol": 0.3}
{"conformer": "3", "shape": "H9-O1-C2-C3 179°; O1-C2-C3-C4 58°; C2-C3-C4-O5 -73°; C3-C4-O5-H15 48°; C2-C3-C6-C7 140°; hydrogen bond O5-H···O1 1.98 Å", "delta_e_kj_per_mol": 2.2}
{"conformer": "4", "shape": "H9-O1-C2-C3 162°; O1-C2-C3-C4 -65°; C2-C3-C4-O5 -57°; C3-C4-O5-H15 -56°; C2-C3-C6-C7 162°; hydrogen bond O5-H···O8 2.01 Å", "delta_e_kj_per_mol": 2.4}
{"conformer": "5", "shape": "H9-O1-C2-C3 49°; O1-C2-C3-C4 -71°; C2-C3-C4-O5 61°; C3-C4-O5-H15 -178°; C2-C3-C6-C7 146°; hydrogen bond O1-H···O5 2.00 Å", "delta_e_kj_per_mol": 3.6}

18
OCC(CO)[C@@H]1CO1 conformer 1, 0.0 kJ/mol
O 1.641 1.054 0.979
C 0.886 1.316 -0.207
C 0.023 0.102 -0.505
C 0.847 -1.174 -0.669
O 1.364 -1.674 0.549
C -1.051 -0.059 0.535
C -2.399 -0.478 0.164
O -2.117 0.896 0.455
H 2.153 1.833 1.198
H 1.561 1.499 -1.047
H 0.248 2.191 -0.067
H -0.474 0.303 -1.460
H 1.652 -0.986 -1.389
H 0.217 -1.963 -1.076
H 1.808 -0.938 0.983
H -0.715 -0.259 1.544
H -3.026 -0.977 0.890
H -2.618 -0.685 -0.877

18
OCC(CO)[C@@H]1CO1 conformer 2, 0.3 kJ/mol
O -2.266 0.203 -0.121
C -1.330 0.373 0.927
C 0.120 0.294 0.454
C 0.495 1.470 -0.442
O -0.291 1.530 -1.635
C 0.395 -1.015 -0.234
C 1.159 -2.079 0.411
O 1.767 -1.249 -0.586
H -1.983 0.778 -0.840
H -1.529 -0.420 1.647
H -1.484 1.331 1.436
H 0.766 0.360 1.336
H 0.306 2.405 0.085
H 1.556 1.422 -0.689
H 0.092 0.929 -2.276
H -0.310 -1.302 -1.005
H 1.007 -3.108 0.114
H 1.530 -1.922 1.416

18
OCC(CO)[C@@H]1CO1 conformer 3, 2.2 kJ/mol
O 1.399 -0.576 -1.952
C 0.784 0.470 -1.200
C -0.085 -0.159 -0.126
C 0.712 -1.071 0.805
O 1.088 -2.290 0.204
C -0.739 0.936 0.670
C -2.126 0.830 1.115
O -1.775 1.668 0.008
H 1.942 -0.188 -2.639
H 0.171 1.099 -1.846
H 1.551 1.094 -0.728
H -0.865 -0.752 -0.608
H 1.591 -0.527 1.177
H 0.099 -1.331 1.669
H 1.463 -2.070 -0.655
H -0.071 1.565 1.251
H -2.450 1.360 2.001
H -2.690 -0.056 0.852

18
OCC(CO)[C@@H]1CO1 conformer 4, 2.4 kJ/mol
O -0.312 2.560 0.772
C 0.532 1.583 0.181
C -0.340 0.406 -0.224
C -0.955 -0.264 1.003
O 0.014 -0.711 1.931
C 0.447 -0.536 -1.101
C 0.062 -1.922 -1.357
O 1.141 -1.626 -0.460
H 0.230 3.167 1.275
H 1.294 1.244 0.886
H 1.029 1.994 -0.704
H -1.160 0.805 -0.832
H -1.568 0.467 1.522
H -1.609 -1.085 0.693
H 0.600 -1.302 1.445
H 1.051 -0.056 -1.864
H 0.365 -2.393 -2.282
H -0.821 -2.331 -0.885

OCC(CO)c1ccc(F)cc1:

{"conformer": "1", "shape": "H13-O1-C2-C3 62°; O1-C2-C3-C4 66°; C2-C3-C4-O5 -58°; C3-C4-O5-H19 40°; C2-C3-C6-C7 98°; hydrogen bond O5-H···O1 1.99 Å", "delta_e_kj_per_mol": 0.0}
{"conformer": "2", "shape": "H13-O1-C2-C3 51°; O1-C2-C3-C4 -68°; C2-C3-C4-O5 58°; C3-C4-O5-H19 72°; C2-C3-C6-C7 62°; hydrogen bond O1-H···O5 2.01 Å", "delta_e_kj_per_mol": 1.6}
{"conformer": "3", "shape": "H13-O1-C2-C3 -58°; O1-C2-C3-C4 -176°; C2-C3-C4-O5 176°; C3-C4-O5-H19 58°; C2-C3-C6-C7 -118°", "delta_e_kj_per_mol": 3.4}
{"conformer": "4", "shape": "H13-O1-C2-C3 75°; O1-C2-C3-C4 -43°; C2-C3-C4-O5 -44°; C3-C4-O5-H19 -70°; C2-C3-C6-C7 134°", "delta_e_kj_per_mol": 4.4}
{"conformer": "5", "shape": "H13-O1-C2-C3 -177°; O1-C2-C3-C4 -56°; C2-C3-C4-O5 -170°; C3-C4-O5-H19 -61°; C2-C3-C6-C7 121°", "delta_e_kj_per_mol": 6.5}

C#CC[C@@H](Cl)CO:

{"conformer": "1", "shape": "C2-C3-C4-Cl5 172°; C3-C4-C6-O7 -58°; C4-C6-O7-H14 -63°", "delta_e_kj_per_mol": 0.0}
{"conformer": "2", "shape": "C2-C3-C4-Cl5 64°; C3-C4-C6-O7 -58°; C4-C6-O7-H14 -62°", "delta_e_kj_per_mol": 4.3}
{"conformer": "3", "shape": "C2-C3-C4-Cl5 -66°; C3-C4-C6-O7 174°; C4-C6-O7-H14 61°", "delta_e_kj_per_mol": 4.5}
{"conformer": "4", "shape": "C2-C3-C4-Cl5 -180°; C3-C4-C6-O7 78°; C4-C6-O7-H14 -61°", "delta_e_kj_per_mol": 5.7}
{"conformer": "5", "shape": "C2-C3-C4-Cl5 -64°; C3-C4-C6-O7 61°; C4-C6-O7-H14 -171°", "delta_e_kj_per_mol": 7.9}

14
C#CC[C@@H](Cl)CO conformer 1, 0.0 kJ/mol
C -2.392 0.526 1.345
C -1.600 -0.173 0.764
C -0.605 -1.000 0.086
C 0.792 -0.412 0.265
Cl 1.993 -1.581 -0.385
C 0.979 0.916 -0.446
O 0.744 0.823 -1.833
H -3.102 1.130 1.852
H -0.828 -1.059 -0.979
H -0.628 -2.009 0.492
H 1.025 -0.301 1.322
H 0.245 1.619 -0.054
H 1.979 1.300 -0.234
H 1.400 0.222 -2.195

14
C#CC[C@@H](Cl)CO conformer 2, 4.3 kJ/mol
C 2.837 1.190 0.849
C 1.835 0.884 0.255
C 0.622 0.489 -0.452
C -0.216 -0.521 0.321
Cl -0.818 0.220 1.842
C -1.412 -1.009 -0.477
O -2.261 0.039 -0.882
H 3.719 1.466 1.371
H 0.010 1.361 -0.677
H 0.892 0.031 -1.407
H 0.394 -1.368 0.628
H -1.048 -1.480 -1.390
H -1.951 -1.759 0.106
H -2.601 0.457 -0.086

14
C#CC[C@@H](Cl)CO conformer 3, 4.5 kJ/mol
C -0.964 1.236 2.250
C -0.139 0.568 1.680
C 0.863 -0.233 0.982
C 0.401 -0.756 -0.372
Cl -0.938 -1.934 -0.158
C -0.062 0.339 -1.312
O -0.358 -0.150 -2.600
H -1.692 1.819 2.756
H 1.757 0.374 0.815
H 1.157 -1.075 1.608
H 1.206 -1.319 -0.838
H -0.912 0.861 -0.869
H 0.754 1.053 -1.434
H -1.074 -0.784 -2.509

14
C#CC[C@@H](Cl)CO conformer 4, 5.7 kJ/mol
C -1.968 0.222 1.648
C -1.483 -0.101 0.593
C -0.894 -0.481 -0.692
C 0.623 -0.657 -0.630
Cl 1.169 -1.107 -2.275
C 1.381 0.594 -0.203
O 1.324 0.800 1.191
H -2.404 0.498 2.577
H -1.122 0.285 -1.435
H -1.349 -1.409 -1.036
H 0.891 -1.482 0.026
H 2.432 0.473 -0.451
H 0.997 1.455 -0.760
H 0.403 0.910 1.446

C=C(C)[C@@H](Cl)CO:

{"conformer": "1", "shape": "C1-C2-C4-Cl5 116°; C2-C4-C6-O7 175°; C4-C6-O7-H16 60°", "delta_e_kj_per_mol": 0.0}
{"conformer": "2", "shape": "C1-C2-C4-Cl5 132°; C2-C4-C6-O7 63°; C4-C6-O7-H16 -54°", "delta_e_kj_per_mol": 1.9}
{"conformer": "3", "shape": "C1-C2-C4-Cl5 -115°; C2-C4-C6-O7 175°; C4-C6-O7-H16 59°", "delta_e_kj_per_mol": 3.0}
{"conformer": "4", "shape": "C1-C2-C4-Cl5 120°; C2-C4-C6-O7 -67°; C4-C6-O7-H16 -58°", "delta_e_kj_per_mol": 3.5}
{"conformer": "5", "shape": "C1-C2-C4-Cl5 111°; C2-C4-C6-O7 55°; C4-C6-O7-H16 66°", "delta_e_kj_per_mol": 6.4}

16
C=C(C)[C@@H](Cl)CO conformer 1, 0.0 kJ/mol
C -0.770 -1.891 -0.619
C -0.570 -0.726 -0.000
C -0.951 -0.495 1.432
C 0.083 0.396 -0.748
Cl -1.077 1.779 -0.930
C 1.338 0.936 -0.083
O 1.986 1.906 -0.870
H -0.491 -2.034 -1.654
H -1.218 -2.728 -0.102
H -1.572 0.396 1.527
H -0.070 -0.346 2.056
H -1.502 -1.347 1.821
H 0.317 0.094 -1.765
H 2.040 0.109 0.034
H 1.092 1.326 0.908
H 1.365 2.626 -1.007

16
C=C(C)[C@@H](Cl)CO conformer 2, 1.9 kJ/mol
C 0.435 -0.980 -1.555
C -0.141 -0.651 -0.395
C -0.141 -1.562 0.795
C -0.751 0.714 -0.248
Cl -2.398 0.618 0.462
C 0.086 1.630 0.639
O 1.351 1.867 0.061
H 0.411 -0.310 -2.404
H 0.936 -1.930 -1.680
H -1.160 -1.828 1.071
H 0.310 -1.083 1.665
H 0.413 -2.472 0.578
H -0.868 1.177 -1.224
H 0.168 1.201 1.642
H -0.407 2.595 0.722
H 1.755 1.015 -0.128

16
C=C(C)[C@@H](Cl)CO conformer 3, 3.0 kJ/mol
C -1.253 0.412 1.182
C -0.495 -0.458 0.512
C -0.594 -1.938 0.726
C 0.538 -0.012 -0.482
Cl 0.054 -0.579 -2.138
C 0.796 1.478 -0.570
O 1.861 1.778 -1.443
H -1.186 1.480 1.033
H -1.973 0.063 1.909
H -0.824 -2.448 -0.209
H 0.355 -2.337 1.088
H -1.368 -2.174 1.452
H 1.482 -0.524 -0.297
H -0.120 1.995 -0.868
H 1.096 1.837 0.414
H 1.631 1.427 -2.308

16
C=C(C)[C@@H](Cl)CO conformer 4, 3.5 kJ/mol
C 1.768 1.087 -0.411
C 0.710 0.273 -0.437
C 0.779 -1.120 -0.985
C -0.586 0.774 0.131
Cl -1.878 0.770 -1.139
C -1.124 0.011 1.337
O -1.522 -1.310 1.055
H 1.698 2.094 -0.024
H 2.732 0.759 -0.775
H 0.035 -1.260 -1.769
H 1.765 -1.310 -1.403
H 0.569 -1.854 -0.209
H -0.475 1.819 0.412
H -1.948 0.586 1.767
H -0.325 -0.055 2.075
H -2.199 -1.264 0.374

C=CC[C@@H](Cl)CO:

{"conformer": "1", "shape": "C1-C2-C3-C4 113°; C2-C3-C4-Cl5 171°; C3-C4-C6-O7 -58°; C4-C6-O7-H16 -61°", "delta_e_kj_per_mol": 0.0}
{"conformer": "2", "shape": "C1-C2-C3-C4 120°; C2-C3-C4-Cl5 173°; C3-C4-C6-O7 177°; C4-C6-O7-H16 58°", "delta_e_kj_per_mol": 0.4}
{"conformer": "3", "shape": "C1-C2-C3-C4 116°; C2-C3-C4-Cl5 64°; C3-C4-C6-O7 177°; C4-C6-O7-H16 59°", "delta_e_kj_per_mol": 0.4}
{"conformer": "4", "shape": "C1-C2-C3-C4 121°; C2-C3-C4-Cl5 175°; C3-C4-C6-O7 74°; C4-C6-O7-H16 -67°", "delta_e_kj_per_mol": 4.3}
{"conformer": "5", "shape": "C1-C2-C3-C4 -10°; C2-C3-C4-Cl5 167°; C3-C4-C6-O7 176°; C4-C6-O7-H16 59°", "delta_e_kj_per_mol": 5.2}

16
C=CC[C@@H](Cl)CO conformer 1, 0.0 kJ/mol
C -2.054 0.923 0.712
C -1.310 -0.159 0.931
C -0.580 -0.905 -0.144
C 0.928 -0.780 0.030
Cl 1.752 -1.890 -1.128
C 1.456 0.624 -0.208
O 1.143 1.111 -1.494
H -2.564 1.430 1.519
H -2.171 1.325 -0.286
H -1.204 -0.536 1.944
H -0.842 -1.963 -0.112
H -0.853 -0.518 -1.125
H 1.235 -1.119 1.019
H 0.974 1.296 0.500
H 2.533 0.639 -0.027
H 1.555 0.522 -2.132

16
C=CC[C@@H](Cl)CO conformer 2, 0.4 kJ/mol
C 1.293 0.943 -1.924
C 0.550 -0.093 -1.540
C 0.727 -0.822 -0.242
C -0.531 -0.764 0.611
Cl -0.323 -1.831 2.048
C -0.850 0.633 1.103
O -2.045 0.694 1.845
H 1.133 1.430 -2.875
H 2.086 1.326 -1.295
H -0.238 -0.453 -2.194
H 0.961 -1.870 -0.435
H 1.562 -0.398 0.319
H -1.389 -1.171 0.078
H 0.003 1.008 1.680
H -0.987 1.280 0.238
H -1.954 0.088 2.586

16
C=CC[C@@H](Cl)CO conformer 3, 0.4 kJ/mol
C 0.511 -0.637 -2.730
C 0.300 -1.061 -1.486
C 0.682 -0.282 -0.267
C -0.509 0.148 0.574
Cl -1.354 -1.298 1.242
C -0.102 1.031 1.736
O -1.199 1.492 2.488
H 0.995 0.310 -2.928
H 0.209 -1.227 -3.583
H -0.186 -2.015 -1.319
H 1.356 -0.867 0.364
H 1.214 0.624 -0.568
H -1.256 0.654 -0.035
H 0.388 1.918 1.335
H 0.617 0.492 2.361
H -1.666 0.719 2.817

16
C=CC[C@@H](Cl)CO conformer 4, 4.3 kJ/mol
C 1.147 1.247 1.532
C 0.779 1.173 0.252
C 0.941 -0.049 -0.601
C -0.378 -0.566 -1.165
Cl -0.020 -1.939 -2.264
C -1.358 -1.064 -0.111
O -1.942 0.002 0.609
H 1.027 2.158 2.100
H 1.594 0.400 2.036
H 0.338 2.042 -0.223
H 1.598 0.183 -1.441
H 1.415 -0.847 -0.027
H -0.865 0.193 -1.775
H -2.174 -1.589 -0.600
H -0.846 -1.772 0.550
H -1.255 0.427 1.129